## Enthalpies of homolysis of CC(=O)CCC(N)(O)[N+](=O)[O-] (computed, isolated molecules, 298.15 K, from a machine-learned potential, ±0.5 kcal/mol)

| bond | radicals formed | enthalpy of homolysis (kcal/mol) |
| --- | --- | --- |
| C-C | methyl radical ([CH3]) + NC(O)(CC[C]=O)[N+](=O)[O-] | 86.8 |
| C-C | acetyl radical (C[C]=O) + [CH2]CC(N)(O)[N+](=O)[O-] | 85.8 |
| C-C | [CH2]C(C)=O + [CH2]C(N)(O)[N+](=O)[O-] | 88.7 |
| C-C | [CH2]CC(C)=O + N[C](O)[N+](=O)[O-] | 73.4 |
| C-N | CC(=O)CC[C](O)[N+](=O)[O-] + amino radical ([NH2]) | 81.7 |
| C-O | CC(=O)CC[C](N)[N+](=O)[O-] + hydroxyl radical ([OH]) | 83.3 |
| C-H | [CH2]C(=O)CCC(N)(O)[N+](=O)[O-] + hydrogen atom ([H]) | 96.5 |
| C-H | CC(=O)[CH]CC(N)(O)[N+](=O)[O-] + hydrogen atom ([H]) | 92.1 |
| C-H | CC(=O)C[CH]C(N)(O)[N+](=O)[O-] + hydrogen atom ([H]) | 100.0 |
| N-H | CC(=O)CCC([NH])(O)[N+](=O)[O-] + hydrogen atom ([H]) | 106.8 |
| O-H | CC(=O)CCC(N)([O])[N+](=O)[O-] + hydrogen atom ([H]) | 109.5 |
| C-N | CC(=O)CC[C](N)O + O=[N+][O-] | 62.4 |